Relaxed molecules: calculated positions (Å); atoms in the order of the SMILES, hydrogens last

atom x y z
N1 -1.149 3.183 0.863
C2 -0.235 2.586 0.482
C3 0.910 1.792 0.035
C4 1.290 0.722 1.060
C5 0.141 -0.246 1.355
C6 -0.358 -0.919 0.130
C7 -1.533 -0.871 -0.548
C8 -1.371 -1.710 -1.700
C9 -0.110 -2.194 -1.635
O10 0.528 -1.723 -0.527
H11 1.747 2.464 -0.149
H12 0.643 1.327 -0.914
H13 1.606 1.199 1.987
H14 2.142 0.167 0.667
H15 0.478 -0.989 2.078
H16 -0.694 0.293 1.804
H17 -2.401 -0.305 -0.261
H18 -2.094 -1.919 -2.468
H19 0.460 -2.857 -2.259

Bonds of each atom but hydrogen, with their lengths:
N1: C2 1.156
C2: N1 1.156, C3 1.463
C3: C2 1.463, C4 1.530, H11 1.089, H12 1.090
C4: C3 1.530, C5 1.531, H13 1.089, H14 1.090
C5: C4 1.531, C6 1.484, H15 1.090, H16 1.091
C6: C5 1.484, C7 1.357, O10 1.365
C7: C6 1.357, C8 1.434, H17 1.075
C8: C7 1.434, C9 1.352, H18 1.075
C9: C8 1.352, O10 1.363, H19 1.074
O10: C6 1.365, C9 1.363

Triple bond: N1#C2
Aromatic bonds: C6:C7, C6:O10, C7:C8, C8:C9, C9:O10

SMILES: N#CCCCc1ccco1

atom x y z
C1 0.491 0.297 -1.979
S2 -1.208 0.539 -1.431
C3 -1.157 -0.473 0.071
C4 -0.186 0.084 1.063
N5 -0.533 1.297 1.639
N6 0.908 -0.469 1.438
O7 1.078 -1.741 0.839
H8 1.193 0.636 -1.221
H9 0.673 -0.751 -2.204
H10 0.619 0.890 -2.881
H11 -2.163 -0.434 0.487
H12 -0.908 -1.498 -0.179
H13 -0.934 1.938 0.969
H14 0.227 1.713 2.155
H15 1.903 -2.028 1.237

Bonds of each atom but hydrogen, with their lengths:
C1: S2 1.802, H8 1.087, H9 1.087, H10 1.087
S2: C1 1.802, C3 1.812
C3: S2 1.812, C4 1.496, H11 1.089, H12 1.084
C4: C3 1.496, N5 1.387, N6 1.282
N5: C4 1.387, H13 1.010, H14 1.008
N6: C4 1.282, O7 1.416
O7: N6 1.416, H15 0.960

Double bond: C4=N6

SMILES: CSC/C(N)=N\O